# Bonds broken and formed (calculated, gas phase, 298.15 K, bond dissociation enthalpies in kcal/mol, from a machine-learned potential, ±0.6 kcal/mol)

CC(=O)NN1CC(C(N)=O)CC1=O + hydrogen chloride (Cl) -> NC(=O)C1CC(=O)N(Cl)C1 + acetamide (CC(N)=O): ΔH 12.8 kcal/mol
  broken: N-N in CC(=O)NN1CC(C(N)=O)CC1=O 84.3, Cl-H in hydrogen chloride (Cl) 103.0
  formed: N-Cl in NC(=O)C1CC(=O)N(Cl)C1 62.9, N-H in acetamide (CC(N)=O) 111.6

CC(=O)NN1CC(C2CC2)CC1=O + methane (C) -> CC(=O)NN1CC(C)CC1=O + cyclopropane (C1CC1): ΔH 5.0 kcal/mol
  broken: C-C in CC(=O)NN1CC(C2CC2)CC1=O 97.8, C-H in methane (C) 104.7
  formed: C-C in CC(=O)NN1CC(C)CC1=O 88.8, C-H in cyclopropane (C1CC1) 108.7